Computed bond dissociation enthalpy by substituent (gas phase, 298.15 K, ±2 kJ/mol)

substituent	molecule	product	bond dissociation enthalpy (kJ/mol)
ethynyl	C#CCC(C)C=C	C#C[CH]C(C)C=C + [H]	374.4
amino	C=CC(C)CN	C=CC(C)[CH]N + [H]	383.6
cyano	C=CC(C)CC#N	C=CC(C)[CH]C#N + [H]	391.0
mercapto	C=CC(C)CS	C=CC(C)[CH]S + [H]	391.8
hydroxy	C=CC(C)CO	C=CC(C)[CH]O + [H]	396.9
carbamoyl	C=CC(C)CC(N)=O	C=CC(C)[CH]C(N)=O + [H]	398.2
methoxy	C=CC(C)COC	C=CC(C)[CH]OC + [H]	399.2
chloro	C=CC(C)CCl	C=CC(C)[CH]Cl + [H]	410.8
tert-butyl	C=CC(C)CC(C)(C)C	C=CC(C)[CH]C(C)(C)C + [H]	411.2
acetoxy	C=CC(C)COC(C)=O	C=CC(C)[CH]OC(C)=O + [H]	411.9
methyl	C=CC(C)CC	C=CC(C)[CH]C + [H]	413.7
ethyl	C=CC(C)CCC	C=CC(C)[CH]CC + [H]	414.8
bromo	C=CC(C)CBr	C=CC(C)[CH]Br + [H]	415.3
benzyl	C=CC(C)CCc1ccccc1	C=CC(C)[CH]Cc1ccccc1 + [H]	416.1
isopropyl	C=CC(C)CC(C)C	C=CC(C)[CH]C(C)C + [H]	416.5
hydroxymethyl	C=CC(C)CCO	C=CC(C)[CH]CO + [H]	416.8
aminomethyl	C=CC(C)CCN	C=CC(C)[CH]CN + [H]	417.2
fluoro	C=CC(C)CF	C=CC(C)[CH]F + [H]	418.1
H	C=CC(C)C	[CH2]C(C)C=C + [H]	426.3
trifluoromethyl	C=CC(C)CC(F)(F)F	C=CC(C)[CH]C(F)(F)F + [H]	426.7

substituent	molecule	product	bond dissociation enthalpy (kJ/mol)
acetamido	CC(=O)CC(N)CNC(C)=O	CC(=O)CC([NH])CNC(C)=O + [H]	417.3
aminomethyl	CC(=O)CC(N)CCN	CC(=O)CC([NH])CCN + [H]	420.8
benzyl	CC(=O)CC(N)CCc1ccccc1	CC(=O)CC([NH])CCc1ccccc1 + [H]	421.0
acetyl	CC(=O)CC(N)CC(C)=O	CC(=O)CC([NH])CC(C)=O + [H]	421.2
isopropyl	CC(=O)CC(N)CC(C)C	CC(=O)CC([NH])CC(C)C + [H]	422.4
mercapto	CC(=O)CC(N)CS	CC(=O)CC([NH])CS + [H]	423.1
hydroxy	CC(=O)CC(N)CO	CC(=O)CC([NH])CO + [H]	423.5
bromo	CC(=O)CC(N)CBr	CC(=O)CC([NH])CBr + [H]	423.6
cyano	CC(=O)CC(N)CC#N	CC(=O)CC([NH])CC#N + [H]	423.7
chloro	CC(=O)CC(N)CCl	CC(=O)CC([NH])CCl + [H]	424.2
cyclopropyl	CC(=O)CC(N)CC1CC1	CC(=O)CC([NH])CC1CC1 + [H]	424.6
carbamoyl	CC(=O)CC(N)CC(N)=O	CC(=O)CC([NH])CC(N)=O + [H]	424.7
vinyl	C=CCC(N)CC(C)=O	C=CCC([NH])CC(C)=O + [H]	425.5
dimethylamino	CC(=O)CC(N)CN(C)C	CC(=O)CC([NH])CN(C)C + [H]	425.5
hydroxymethyl	CC(=O)CC(N)CCO	CC(=O)CC([NH])CCO + [H]	425.6
methylthio	CSCC(N)CC(C)=O	CSCC([NH])CC(C)=O + [H]	425.9
nitro	CC(=O)CC(N)C[N+](=O)[O-]	CC(=O)CC([NH])C[N+](=O)[O-] + [H]	426.2
ethynyl	C#CCC(N)CC(C)=O	C#CCC([NH])CC(C)=O + [H]	427.4
carboxy	CC(=O)CC(N)CC(=O)O	CC(=O)CC([NH])CC(=O)O + [H]	428.6
fluoro	CC(=O)CC(N)CF	CC(=O)CC([NH])CF + [H]	429.6

substituent	molecule	product	bond dissociation enthalpy (kJ/mol)
ethyl	CCc1cccc(CCC(C)=O)c1	CCc1c[c]cc(CCC(C)=O)c1 + [H]	469.7
isopropyl	CC(=O)CCc1cccc(C(C)C)c1	CC(=O)CCc1c[c]cc(C(C)C)c1 + [H]	469.9
vinyl	C=Cc1cccc(CCC(C)=O)c1	C=Cc1c[c]cc(CCC(C)=O)c1 + [H]	469.9
amino	CC(=O)CCc1cccc(N)c1	CC(=O)CCc1c[c]cc(N)c1 + [H]	469.9
benzyl	CC(=O)CCc1cccc(Cc2ccccc2)c1	CC(=O)CCc1c[c]cc(Cc2ccccc2)c1 + [H]	470.1
hydroxymethyl	CC(=O)CCc1cccc(CO)c1	CC(=O)CCc1c[c]cc(CO)c1 + [H]	470.2
methoxy	COc1cccc(CCC(C)=O)c1	COc1c[c]cc(CCC(C)=O)c1 + [H]	470.3
acetamido	CC(=O)CCc1cccc(NC(C)=O)c1	CC(=O)CCc1c[c]cc(NC(C)=O)c1 + [H]	470.4
acetyl	CC(=O)CCc1cccc(C(C)=O)c1	CC(=O)CCc1c[c]cc(C(C)=O)c1 + [H]	470.7
hydroxy	CC(=O)CCc1cccc(O)c1	CC(=O)CCc1c[c]cc(O)c1 + [H]	470.7
bromo	CC(=O)CCc1cccc(Br)c1	CC(=O)CCc1c[c]cc(Br)c1 + [H]	471.2
carbamoyl	CC(=O)CCc1cccc(C(N)=O)c1	CC(=O)CCc1c[c]cc(C(N)=O)c1 + [H]	471.3
chloro	CC(=O)CCc1cccc(Cl)c1	CC(=O)CCc1c[c]cc(Cl)c1 + [H]	471.7
methoxycarbonyl	COC(=O)c1cccc(CCC(C)=O)c1	COC(=O)c1c[c]cc(CCC(C)=O)c1 + [H]	472.0
fluoro	CC(=O)CCc1cccc(F)c1	CC(=O)CCc1c[c]cc(F)c1 + [H]	472.1
formyl	CC(=O)CCc1cccc(C=O)c1	CC(=O)CCc1c[c]cc(C=O)c1 + [H]	472.2
carboxy	CC(=O)CCc1cccc(C(=O)O)c1	CC(=O)CCc1c[c]cc(C(=O)O)c1 + [H]	472.3
acetoxy	CC(=O)CCc1cccc(OC(C)=O)c1	CC(=O)CCc1c[c]cc(OC(C)=O)c1 + [H]	472.6
methylsulfonyl	CC(=O)CCc1cccc(S(C)(=O)=O)c1	CC(=O)CCc1c[c]cc(S(C)(=O)=O)c1 + [H]	472.9
nitro	CC(=O)CCc1cccc([N+](=O)[O-])c1	CC(=O)CCc1c[c]cc([N+](=O)[O-])c1 + [H]	474.1